Bonds broken and formed (computed, gas phase, 298.15 K, bond dissociation enthalpies in kcal/mol, ±0.6 kcal/mol)

C#CCNc1cccc(NC(C)=O)c1 + bromine, BrBr → bromoacetylene, C#CBr + CC(=O)Nc1cccc(NCBr)c1: ΔH -0.8 kcal/mol
  broken: C-C in C#CCNc1cccc(NC(C)=O)c1 113.9, Br-Br in bromine, BrBr 46.0
  formed: C-Br in bromoacetylene, C#CBr 95.3, C-Br in CC(=O)Nc1cccc(NCBr)c1 65.4